# Enthalpies of homolysis, calculated (isolated molecules, 298.15 K, ±0.6 kcal/mol)

## CC1(C(F)(F)F)C(NO)CCCC1(Cl)Br

bond	radicals formed	enthalpy of homolysis (kcal/mol)
C-F	CC1([C](F)F)C(NO)CCCC1(Cl)Br + fluorine atom, [F]	122.8
C-H	[CH2]C1(C(F)(F)F)C(NO)CCCC1(Cl)Br + hydrogen atom, [H]	102.6
C-H	CC1(C(F)(F)F)C(NO)[CH]CCC1(Cl)Br + hydrogen atom, [H]	100.1
C-H	CC1(C(F)(F)F)C(NO)C[CH]CC1(Cl)Br + hydrogen atom, [H]	99.2
C-H	CC1(C(F)(F)F)C(NO)CC[CH]C1(Cl)Br + hydrogen atom, [H]	97.3
C-H	CC1(C(F)(F)F)[C](NO)CCCC1(Cl)Br + hydrogen atom, [H]	94.8
C-C	methyl radical, [CH3] + ONC1CCCC(Cl)(Br)[C]1C(F)(F)F	84.5
C-C	C[C]1C(NO)CCCC1(Cl)Br + F[C](F)F	83.4
N-H	CC1(C(F)(F)F)C([N]O)CCCC1(Cl)Br + hydrogen atom, [H]	81.5
C-Cl	CC1(C(F)(F)F)[C](Br)CCCC1NO + chlorine atom, [Cl]	74.9
O-H	CC1(C(F)(F)F)C(N[O])CCCC1(Cl)Br + hydrogen atom, [H]	74.7
C-N	CC1(C(F)(F)F)[CH]CCCC1(Cl)Br + [NH]O	66.8
N-O	CC1(C(F)(F)F)C([NH])CCCC1(Cl)Br + hydroxyl radical, [OH]	63.0
C-Br	CC1(C(F)(F)F)[C](Cl)CCCC1NO + bromine atom, [Br]	59.5

## CC1(C(F)(F)NNCCO)CCC1C(N)=O

bond	radicals formed	enthalpy of homolysis (kcal/mol)
C-F	CC1([C](F)NNCCO)CCC1C(N)=O + fluorine atom, [F]	121.4
N-H	CC1(C(F)(F)NNCCO)CCC1C([NH])=O + hydrogen atom, [H]	114.2
O-H	CC1(C(F)(F)NNCC[O])CCC1C(N)=O + hydrogen atom, [H]	106.6
C-H	CC1(C(F)(F)NNCCO)[CH]CC1C(N)=O + hydrogen atom, [H]	101.7
C-N	CC1(C(F)(F)NNCCO)CCC1[C]=O + amino radical, [NH2]	101.0
C-H	[CH2]C1(C(F)(F)NNCCO)CCC1C(N)=O + hydrogen atom, [H]	100.8
C-H	CC1(C(F)(F)NNCCO)C[CH]C1C(N)=O + hydrogen atom, [H]	100.0
C-C	C[C]1CCC1C(N)=O + OCCNN[C](F)F	98.2
C-O	[CH2]CNNC(F)(F)C1(C)CCC1C(N)=O + hydroxyl radical, [OH]	96.2
C-H	CC1(C(F)(F)NN[CH]CO)CCC1C(N)=O + hydrogen atom, [H]	93.4
C-H	CC1(C(F)(F)NNC[CH]O)CCC1C(N)=O + hydrogen atom, [H]	93.4
C-H	CC1(C(F)(F)NNCCO)CC[C]1C(N)=O + hydrogen atom, [H]	92.2
C-C	methyl radical, [CH3] + NC(=O)C1CC[C]1C(F)(F)NNCCO	91.6
C-C	CC1(C(F)(F)NNCCO)[CH]CC1 + N[C]=O	90.6
C-C	[CH2]NNC(F)(F)C1(C)CCC1C(N)=O + [CH2]O	83.4
N-H	CC1(C(F)(F)N[N]CCO)CCC1C(N)=O + hydrogen atom, [H]	83.2
N-H	CC1(C(F)(F)[N]NCCO)CCC1C(N)=O + hydrogen atom, [H]	79.2
C-N	CC1([C](F)F)CCC1C(N)=O + [NH]NCCO	76.3
C-N	CC1(C(F)(F)N[NH])CCC1C(N)=O + [CH2]CO	69.2
N-N	CC1(C([NH])(F)F)CCC1C(N)=O + [NH]CCO	67.4